Relaxed molecules: calculated positions (Å); atoms in the order of the SMILES, hydrogens last

OCCCOB(O)O

Angles: O1–C2–C3 108°, C2–C3–C4 114°, C3–C4–O5 112°, C4–O5–B6 122°, O5–B6–O7 118°, O5–B6–O8 125°, O7–B6–O8 117°

17
OCCCOB(O)O
O -1.002 -1.142 1.297
C -0.438 -1.545 0.043
C 1.019 -1.145 0.041
C 1.245 0.334 0.293
O 0.684 1.141 -0.729
B -0.539 1.757 -0.586
O -0.890 2.688 -1.520
O -1.431 1.505 0.406
H -1.892 -1.492 1.358
H -0.970 -1.058 -0.777
H -0.530 -2.625 -0.079
H 1.453 -1.416 -0.923
H 1.547 -1.707 0.814
H 0.845 0.617 1.268
H 2.314 0.538 0.304
H -0.175 2.835 -2.140
H -1.239 0.716 0.928

[N-]=[N+]=NCCc1ccc(C(F)(F)F)cc1

Angles: N1–N2–N3 173°, N2–N3–C4 115°, N3–C4–C5 112°, C4–C5–C6 112°, C5–C6–C7 120°, C5–C6–C15 121°, C7–C6–C15 119°, C6–C7–C8 121°, C7–C8–C9 120°, C8–C9–C10 120°, C8–C9–C14 120°, C10–C9–C14 120°, C9–C10–F11 112°, C9–C10–F12 111°, C9–C10–F13 112°, F11–C10–F12 107°, F11–C10–F13 107°, F12–C10–F13 107°, C9–C14–C15 120°, C6–C15–C14 121°

23
[N-]=[N+]=NCCc1ccc(C(F)(F)F)cc1
N -0.080 -0.327 -3.103
N 0.924 0.023 -2.706
N 2.073 0.309 -2.361
C 2.171 1.462 -1.450
C 2.137 1.032 0.016
C 0.836 0.375 0.382
C -0.276 1.147 0.724
C -1.497 0.551 1.002
C -1.618 -0.833 0.934
C -2.923 -1.481 1.284
F -3.968 -0.717 0.942
F -3.024 -1.702 2.605
F -3.077 -2.663 0.680
C -0.523 -1.616 0.595
C 0.697 -1.010 0.321
H 3.123 1.937 -1.673
H 1.373 2.179 -1.655
H 2.965 0.346 0.197
H 2.297 1.918 0.632
H -0.183 2.224 0.779
H -2.353 1.156 1.267
H -0.622 -2.690 0.537
H 1.550 -1.618 0.049

CC(=O)C[C@@H](O)Cc1ccc(Cl)cc1

Angles: C1–C2–O3 122°, C1–C2–C4 117°, O3–C2–C4 122°, C2–C4–C5 113°, C4–C5–O6 111°, C4–C5–C7 112°, O6–C5–C7 106°, C5–C7–C8 113°, C7–C8–C9 121°, C7–C8–C14 121°, C9–C8–C14 118°, C8–C9–C10 121°, C9–C10–C11 119°, C10–C11–Cl12 120°, C10–C11–C13 121°, Cl12–C11–C13 120°, C11–C13–C14 119°, C8–C14–C13 121°

27
CC(=O)C[C@@H](O)Cc1ccc(Cl)cc1
C 0.372 3.179 2.003
C -0.727 2.463 1.269
O -1.897 2.639 1.544
C -0.301 1.517 0.170
C -1.453 0.704 -0.399
O -2.429 1.546 -0.982
C -0.996 -0.251 -1.495
C -0.017 -1.279 -1.004
C 1.341 -1.188 -1.307
C 2.255 -2.119 -0.825
C 1.800 -3.156 -0.024
Cl 2.927 -4.323 0.583
C 0.453 -3.275 0.294
C -0.444 -2.337 -0.199
H -0.050 3.885 2.712
H 1.017 3.699 1.295
H 0.992 2.453 2.530
H 0.155 2.114 -0.627
H 0.486 0.865 0.559
H -1.900 0.121 0.416
H -2.764 2.095 -0.264
H -1.887 -0.735 -1.897
H -0.556 0.338 -2.301
H 1.692 -0.381 -1.938
H 3.304 -2.046 -1.068
H 0.118 -4.094 0.914
H -1.495 -2.433 0.042

COOC(=O)CC1CCC1

Angles: C1–O2–O3 107°, O2–O3–C4 111°, O3–C4–O5 125°, O3–C4–C6 109°, O5–C4–C6 127°, C4–C6–C7 111°, C6–C7–C8 118°, C6–C7–C10 119°, C8–C7–C10 88°, C7–C8–C9 88°, C8–C9–C10 88°, C7–C10–C9 88°

22
COOC(=O)CC1CCC1
C -3.317 -0.440 -2.003
O -2.243 -0.032 -2.835
O -1.035 -0.503 -2.210
C -0.523 0.441 -1.362
O -1.074 1.461 -1.070
C 0.825 -0.027 -0.877
C 1.133 0.508 0.504
C 2.430 0.044 1.199
C 1.648 0.033 2.532
C 0.345 -0.053 1.709
H -3.266 0.053 -1.034
H -3.327 -1.523 -1.892
H -4.206 -0.112 -2.539
H 0.857 -1.116 -0.894
H 1.561 0.326 -1.604
H 1.070 1.596 0.501
H 3.309 0.679 1.120
H 2.691 -0.970 0.892
H 1.727 0.992 3.042
H 1.860 -0.765 3.239
H -0.525 0.502 2.050
H 0.063 -1.093 1.532

O=C(/C=C/CCl)Cc1ccc([N+](=O)[O-])cc1

Angles: O1–C2–C3 123°, O1–C2–C7 121°, C3–C2–C7 116°, C2–C3–C4 120°, C3–C4–C5 127°, C4–C5–Cl6 114°, C2–C7–C8 110°, C7–C8–C9 120°, C7–C8–C16 121°, C9–C8–C16 119°, C8–C9–C10 121°, C9–C10–C11 118°, C10–C11–N12 119°, C10–C11–C15 122°, N12–C11–C15 119°, C11–N12–O13 118°, C11–N12–O14 118°, O13–N12–O14 125°, C11–C15–C16 118°, C8–C16–C15 121°

26
O=C(/C=C/CCl)Cc1ccc([N+](=O)[O-])cc1
O 1.911 -1.532 2.040
C 0.795 -1.218 1.679
C 0.093 -0.013 2.191
C 0.682 0.783 3.083
C 0.113 2.020 3.685
Cl -1.545 2.390 3.160
C 0.043 -2.029 0.637
C -0.097 -1.230 -0.632
C 1.047 -0.874 -1.351
C 0.952 -0.116 -2.507
C -0.305 0.285 -2.933
N -0.416 1.090 -4.156
O 0.617 1.364 -4.748
O -1.535 1.437 -4.506
C -1.460 -0.047 -2.246
C -1.345 -0.808 -1.088
H -0.900 0.202 1.819
H 1.682 0.525 3.415
H 0.727 2.880 3.423
H 0.094 1.939 4.769
H 0.605 -2.945 0.463
H -0.943 -2.284 1.027
H 2.018 -1.194 -0.996
H 1.824 0.167 -3.075
H -2.417 0.285 -2.614
H -2.236 -1.079 -0.539

COCCS(N)(=O)=O

Angles: C1–O2–C3 111°, O2–C3–C4 109°, C3–C4–S5 113°, C4–S5–N6 107°, C4–S5–O7 106°, C4–S5–O8 107°, N6–S5–O7 107°, N6–S5–O8 106°, O7–S5–O8 122°

17
COCCS(N)(=O)=O
C -0.752 -1.419 1.857
O -0.500 -0.321 1.003
C 0.860 -0.274 0.618
C 1.063 0.877 -0.339
S 0.165 0.668 -1.866
N -1.413 0.893 -1.513
O 0.326 -0.696 -2.246
O 0.541 1.738 -2.730
H -1.804 -1.389 2.122
H -0.528 -2.362 1.354
H -0.149 -1.349 2.766
H 1.492 -0.127 1.501
H 1.147 -1.211 0.132
H 0.765 1.830 0.094
H 2.110 0.936 -0.639
H -1.693 0.334 -0.716
H -1.632 1.873 -1.399

COC(=O)CC(=O)N(C)CSC

Angles: C1–O2–C3 114°, O2–C3–O4 124°, O2–C3–C5 111°, O4–C3–C5 125°, C3–C5–C6 113°, C5–C6–O7 120°, C5–C6–N8 117°, O7–C6–N8 123°, C6–N8–C9 124°, C6–N8–C10 118°, C9–N8–C10 116°, N8–C10–S11 114°, C10–S11–C12 99°

25
COC(=O)CC(=O)N(C)CSC
C -3.242 -2.085 -0.126
O -2.076 -2.030 0.708
C -1.357 -0.909 0.581
O -1.631 -0.019 -0.183
C -0.185 -0.912 1.530
C 0.804 0.201 1.237
O 0.912 1.138 2.010
N 1.564 0.079 0.111
C 1.345 -0.921 -0.917
C 2.440 1.175 -0.241
S 1.828 2.216 -1.589
C 0.363 2.893 -0.786
H -3.695 -3.050 0.074
H -2.962 -1.999 -1.171
H -3.924 -1.279 0.129
H 0.276 -1.897 1.530
H -0.567 -0.728 2.532
H 0.683 -0.547 -1.698
H 0.927 -1.828 -0.492
H 2.304 -1.173 -1.366
H 3.393 0.778 -0.589
H 2.592 1.777 0.648
H -0.351 2.106 -0.558
H -0.083 3.588 -1.495
H 0.639 3.424 0.122

C#CC(=N)CC#CC

Angles: C1–C2–C3 176°, C2–C3–N4 120°, C2–C3–C5 114°, N4–C3–C5 126°, C3–C5–C6 113°, C5–C6–C7 177°, C6–C7–C8 179°

15
C#CC(=N)CC#CC
C -3.786 1.494 0.462
C -2.752 1.017 0.064
C -1.479 0.458 -0.314
N -1.286 0.081 -1.514
C -0.474 0.382 0.827
C 0.804 -0.186 0.420
C 1.842 -0.661 0.030
C 3.109 -1.234 -0.416
H -4.710 1.910 0.779
H -0.335 -0.285 -1.595
H -0.338 1.389 1.227
H -0.919 -0.207 1.631
H 3.898 -0.486 -0.396
H 3.403 -2.060 0.229
H 3.021 -1.611 -1.433